Geometry and vibrations (computed, isolated molecules, Å, at the energy minimum)

CC(C)[C@H]1C[C@H](S[C@]2(F)CCCCNC2)C[C@H]1NO, C14H27FN2OS

46
C14H27FN2OS
C 1.57 -1.65 -1.19
H -1.83 -0.09 1.06
H -0.59 1.81 1.68
H -2.02 1.93 2.68
H -0.18 -2.42 4.01
C -0.13 -1.35 3.82
H -1.15 -1.18 5.57
H -0.06 2.49 3.99
H 0.10 1.03 -0.29
N -1.05 -0.67 4.71
H 0.10 0.80 5.75
N 0.18 -1.81 -3.27
H 0.91 -1.04 3.97
H -1.57 1.22 5.39
C 0.08 1.09 -3.38
H 2.52 -1.23 -0.85
H 1.13 0.14 -5.02
H 1.70 0.90 -2.01
C -0.04 0.18 -0.96
H -0.85 0.56 -3.61
H 0.49 -3.36 -4.30
H 2.12 -1.11 -3.23
H 1.88 1.63 -4.44
H -1.11 0.14 -1.20
C 0.42 -1.14 -0.31
H -0.38 -1.87 -0.29
H 0.79 1.06 3.47
C 0.79 0.34 -2.25
C -0.69 0.72 4.99
F -1.17 -2.35 1.94
C -0.53 -1.17 2.34
H -0.63 -1.84 -2.65
S 1.01 -1.03 1.40
H 1.66 -2.73 -1.18
O 0.58 -3.19 -3.36
C -0.28 2.50 -2.93
H -2.42 -0.37 2.69
H -0.93 2.50 -2.05
C 1.25 -1.09 -2.57
C 0.93 1.14 -4.64
H -0.79 3.04 -3.72
C -1.11 1.34 2.51
H 0.62 3.06 -2.67
C -1.55 -0.07 2.11
H 0.42 1.70 -5.42
C -0.20 1.44 3.74

Vibrational wavenumbers, cm⁻¹: 21, 25, 50, 64, 74, 102, 110, 128, 152, 167, 186, 197, 234, 244, 259, 279, 285, 300, 305, 326, 346, 358, 369, 379, 396, 420, 444, 467, 476, 517, 535, 579, 603, 658, 676, 711, 793, 821, 834, 842, 860, 863, 899, 908, 918, 926, 930, 945, 948, 956, 974, 996, 1007, 1017, 1045, 1056, 1067, 1089, 1093, 1104, 1110, 1133, 1148, 1172, 1190, 1199, 1211, 1220, 1234, 1237, 1247, 1268, 1285, 1288, 1295, 1299, 1318, 1322, 1327, 1331, 1349, 1352, 1358, 1367, 1381, 1392, 1392, 1402, 1408, 1408, 1419, 1423, 1477, 1479, 1485, 1493, 1493, 1496, 1498, 1500, 1503, 1510, 1511, 1520, 1523, 2965, 2982, 3004, 3024, 3024, 3028, 3033, 3036, 3038, 3047, 3054, 3066, 3075, 3079, 3089, 3091, 3095, 3100, 3109, 3111, 3113, 3119, 3122, 3133, 3456, 3574, 3838
Zero-point energy: 256.9 kcal/mol
Entropy at 298.15 K (vibrations below 60 cm^-1 counted as 60): 611.8 J/(mol K)
Rotational constants (GHz): 0.620, 0.178, 0.152

CC(C)[C@H]1C[C@H](S[C@@]2(F)CCCCNC2)C[C@@H]1NO, C14H27FN2OS

46
C14H27FN2OS
H 2.39 1.12 3.05
H -1.03 -0.64 -2.96
H 4.09 0.43 -0.90
H -2.55 -1.31 2.73
H 0.77 0.89 1.40
H 5.89 0.96 0.60
H -1.30 -0.47 1.83
C -3.21 -0.62 0.79
H 5.14 2.52 0.86
O -2.82 -3.17 -2.97
H -1.61 1.41 -1.43
H -2.07 -2.41 -0.74
S 1.14 0.66 -1.68
C -2.69 -0.31 -0.62
H -3.56 0.33 1.20
C 2.76 1.43 2.07
C 4.18 0.90 1.90
H 2.74 2.52 2.06
N -3.19 -1.88 -2.44
H -4.09 -2.56 0.36
H 4.77 1.13 2.79
H -3.51 0.14 -1.18
C -2.21 -1.55 -1.41
C 1.79 0.88 1.02
H -5.19 -1.19 0.09
C -0.86 -1.17 -2.02
C -2.14 -1.16 1.73
H -1.75 -2.12 1.39
C 4.93 1.46 0.69
F 0.92 2.75 -0.10
H 4.14 -0.19 1.82
C -4.39 -1.58 0.74
N 4.27 1.38 -0.61
C -0.28 -0.21 -0.99
H -2.75 -3.00 -3.91
H -1.37 1.21 0.30
H -0.22 -2.03 -2.21
H 2.05 -0.16 0.82
H 3.26 3.14 -0.19
C -1.49 0.67 -0.64
H -4.07 -2.06 -1.98
C 1.76 1.64 -0.30
H -4.81 -1.73 1.73
H 0.05 -0.77 -0.11
C 3.10 2.22 -0.76
H 2.99 2.52 -1.81

Vibrational wavenumbers, cm⁻¹: 26, 34, 48, 68, 77, 94, 113, 131, 149, 166, 214, 229, 244, 255, 263, 278, 282, 290, 302, 305, 321, 363, 377, 383, 419, 427, 440, 462, 475, 508, 538, 548, 574, 632, 650, 720, 776, 794, 823, 834, 881, 884, 893, 904, 925, 931, 939, 952, 959, 964, 976, 1008, 1018, 1023, 1053, 1063, 1064, 1066, 1084, 1102, 1123, 1129, 1167, 1177, 1191, 1192, 1209, 1220, 1226, 1229, 1258, 1266, 1270, 1274, 1292, 1315, 1316, 1334, 1344, 1352, 1355, 1362, 1364, 1370, 1380, 1386, 1398, 1400, 1406, 1407, 1416, 1423, 1477, 1485, 1486, 1490, 1492, 1494, 1497, 1503, 1506, 1508, 1510, 1516, 1519, 3002, 3013, 3016, 3022, 3027, 3032, 3032, 3033, 3035, 3039, 3046, 3058, 3062, 3066, 3078, 3081, 3092, 3094, 3097, 3104, 3106, 3108, 3111, 3122, 3473, 3541, 3841
Zero-point energy: 256.9 kcal/mol
Entropy at 298.15 K (vibrations below 60 cm^-1 counted as 60): 610.1 J/(mol K)
Rotational constants (GHz): 0.644, 0.166, 0.150

CC(C)[C@H]1C[C@H](SCn2ccnc2)[C@@H]2SCCC[C@@H]2S[C@@H]1NN, C16H28N4S3

51
C16H28N4S3
C 3.48 1.60 1.50
C -1.77 0.25 -0.94
C 0.84 -2.31 3.89
N -0.45 -1.97 4.23
H 0.27 2.32 -0.77
H -3.02 -1.78 -4.33
H 1.72 3.63 0.91
H 1.84 3.46 2.66
H -0.54 -4.21 0.61
H -1.82 1.26 -0.53
S -0.26 -2.12 -0.44
H -1.80 -0.89 0.83
C 1.42 3.01 1.76
H 0.18 -0.31 1.88
S 0.67 0.46 -2.25
H -0.94 -1.65 -3.03
N 2.16 3.14 -2.39
H 3.90 1.98 2.43
C 1.27 0.81 0.44
H 1.73 4.01 -2.11
C -1.15 0.38 -2.34
N -0.42 -2.86 2.19
N 2.28 2.33 -1.23
H 3.05 1.70 -1.38
C 1.96 1.59 1.58
H 0.34 3.04 1.85
H 1.66 -2.15 4.57
H 1.69 -3.21 2.02
C -0.88 -3.21 0.87
H 3.83 2.24 0.69
C 0.88 -2.85 2.63
H 3.87 0.59 1.34
H 1.70 1.03 2.49
H -0.97 -0.44 -4.29
H -1.52 1.32 -2.76
C 1.08 1.60 -0.86
C -1.17 -2.31 3.18
C -1.02 -0.56 0.14
S -3.55 -0.16 -1.03
H -1.97 -3.21 0.89
C -2.91 -1.01 -3.57
H -3.42 -0.11 -3.93
C -1.43 -0.73 -3.35
H -0.65 1.14 1.35
H 1.89 -0.06 0.20
H -4.63 -1.69 -2.43
C -0.06 0.28 0.99
H -3.08 -2.36 -1.90
H 1.54 2.68 -3.06
H -2.24 -2.20 3.09
C -3.57 -1.47 -2.28

Vibrational wavenumbers, cm⁻¹: 19, 32, 48, 57, 63, 72, 89, 93, 101, 139, 150, 159, 178, 192, 204, 223, 234, 245, 247, 257, 302, 310, 315, 332, 338, 355, 366, 376, 396, 399, 431, 448, 479, 510, 541, 576, 630, 637, 670, 686, 697, 721, 734, 742, 749, 762, 774, 808, 827, 850, 855, 865, 876, 891, 913, 923, 925, 932, 952, 960, 972, 985, 986, 1012, 1046, 1055, 1067, 1081, 1092, 1105, 1130, 1132, 1136, 1141, 1157, 1172, 1181, 1192, 1206, 1210, 1222, 1234, 1250, 1258, 1261, 1274, 1294, 1299, 1305, 1308, 1317, 1325, 1331, 1344, 1354, 1361, 1373, 1379, 1385, 1389, 1398, 1401, 1404, 1414, 1421, 1429, 1469, 1475, 1478, 1485, 1492, 1496, 1508, 1510, 1513, 1528, 1535, 1541, 1674, 3006, 3013, 3020, 3026, 3032, 3032, 3035, 3044, 3045, 3047, 3049, 3056, 3063, 3078, 3084, 3098, 3101, 3104, 3110, 3119, 3124, 3134, 3244, 3257, 3281, 3405, 3516, 3554
Zero-point energy: 275.7 kcal/mol
Entropy at 298.15 K (vibrations below 60 cm^-1 counted as 60): 680.9 J/(mol K)
Rotational constants (GHz): 0.222, 0.210, 0.128